Isomers (calculated, isolated molecules, 298.15 K):

C12H14N2O2 (±0.3 kcal/mol):

isomer: relative enthalpy (kcal/mol)
C=C[C@H](CC(=O)O)N/C=C/c1ccncc1: 0.0
C=C[C@H](CC(=O)O)N/C=C\c1ccncc1: 0.4

C11H15NO3 (±0.7 kcal/mol):

Nc1ccc(C[C@H](CCO)C(=O)O)cc1: 0.0
NCCOC(=O)[C@H](O)Cc1ccccc1: 11.1
CC(C)C[C@H](O)c1ccc([N+](=O)[O-])cc1: 72.6